## Conformers, calculated (gas phase, atoms numbered as in the SMILES, hydrogens last, from a machine-learned potential, ±0.004 eV)

### CN([C@@H]1CC[C@@H]2OCCC[C@H]2C1)[C@H]1CCCCS1

conformer: shape | energy above the lowest (eV)
1: C1-N2-C3-C4 -174°; C1-N2-C13-C14 -59° | 0.000
2: C1-N2-C3-C4 -78°; C1-N2-C13-C14 -89° | 0.002
3: C1-N2-C3-C4 36°; C1-N2-C13-C14 162° | 0.066
4: C1-N2-C3-C4 -140°; C1-N2-C13-C14 55° | 0.080
5: C1-N2-C3-C4 47°; C1-N2-C13-C14 50° | 0.107

### COC(CCC(C)=O)(OC)[Si](C)(C)C

1: C1-O2-C3-C4 176°; O2-C3-C4-C5 22°; C3-C4-C5-C6 -76°; C4-C5-C6-C7 143°; O2-C3-O9-C10 -61° | 0.000
2: C1-O2-C3-C4 53°; O2-C3-C4-C5 177°; C3-C4-C5-C6 174°; C4-C5-C6-C7 -175°; O2-C3-O9-C10 -57° | 0.000
3: C1-O2-C3-C4 180°; O2-C3-C4-C5 -68°; C3-C4-C5-C6 66°; C4-C5-C6-C7 54°; O2-C3-O9-C10 -60° | 0.004
4: C1-O2-C3-C4 -54°; O2-C3-C4-C5 -174°; C3-C4-C5-C6 -173°; C4-C5-C6-C7 93°; O2-C3-O9-C10 58° | 0.036
5: C1-O2-C3-C4 179°; O2-C3-C4-C5 167°; C3-C4-C5-C6 114°; C4-C5-C6-C7 178°; O2-C3-O9-C10 -58° | 0.057

### O=C(O)N(S)C(F)(F)F

1: O1-C2-O3-H10 -1°; O1-C2-N4-S5 176°; C2-N4-S5-H11 91°; C2-N4-C6-F7 62° | 0.000
2: O1-C2-O3-H10 1°; O1-C2-N4-S5 5°; C2-N4-S5-H11 -83°; C2-N4-C6-F7 56° | 0.006
3: O1-C2-O3-H10 0°; O1-C2-N4-S5 1°; C2-N4-S5-H11 -2°; C2-N4-C6-F7 -179° | 0.126
4: O1-C2-O3-H10 172°; O1-C2-N4-S5 -3°; C2-N4-S5-H11 62°; C2-N4-C6-F7 57° | 0.178

### COC(=O)CN(C)[C@@H]1CCC[C@@H]1OC(F)(F)F

1: C1-O2-C3-O4 0°; O2-C3-C5-N6 -179°; C3-C5-N6-C7 68°; C5-N6-C8-C9 -47°; C11-C12-O13-C14 101° | 0.000
2: C1-O2-C3-O4 -1°; O2-C3-C5-N6 170°; C3-C5-N6-C7 -67°; C5-N6-C8-C9 166°; C11-C12-O13-C14 94° | 0.012
3: C1-O2-C3-O4 0°; O2-C3-C5-N6 -179°; C3-C5-N6-C7 75°; C5-N6-C8-C9 60°; C11-C12-O13-C14 104° | 0.095
4: C1-O2-C3-O4 -1°; O2-C3-C5-N6 177°; C3-C5-N6-C7 -70°; C5-N6-C8-C9 -58°; C11-C12-O13-C14 98° | 0.096
5: C1-O2-C3-O4 -1°; O2-C3-C5-N6 174°; C3-C5-N6-C7 -71°; C5-N6-C8-C9 -178°; C11-C12-O13-C14 100° | 0.137

### COC(=O)CN(C)[C@@H]1CCC[C@H]1OC(F)(F)F

1: C1-O2-C3-O4 -2°; O2-C3-C5-N6 -161°; C3-C5-N6-C7 -73°; C5-N6-C8-C9 171°; C11-C12-O13-C14 -86° | 0.000
2: C1-O2-C3-O4 -1°; O2-C3-C5-N6 -179°; C3-C5-N6-C7 69°; C5-N6-C8-C9 -38°; C11-C12-O13-C14 -144° | 0.042
3: C1-O2-C3-O4 -1°; O2-C3-C5-N6 174°; C3-C5-N6-C7 -70°; C5-N6-C8-C9 -53°; C11-C12-O13-C14 -93° | 0.079
4: C1-O2-C3-O4 0°; O2-C3-C5-N6 49°; C3-C5-N6-C7 67°; C5-N6-C8-C9 -174°; C11-C12-O13-C14 -92° | 0.096
5: C1-O2-C3-O4 -1°; O2-C3-C5-N6 175°; C3-C5-N6-C7 -70°; C5-N6-C8-C9 -163°; C11-C12-O13-C14 -148° | 0.140

### CSCN(C=O)CP(C)C

1: C1-S2-C3-N4 -64°; S2-C3-N4-C5 106°; C3-N4-C5-O6 -178°; C3-N4-C7-P8 -79°; N4-C7-P8-C9 -79° | 0.000
2: C1-S2-C3-N4 65°; S2-C3-N4-C5 -108°; C3-N4-C5-O6 172°; C3-N4-C7-P8 -100°; N4-C7-P8-C9 -119° | 0.029
3: C1-S2-C3-N4 -62°; S2-C3-N4-C5 114°; C3-N4-C5-O6 -180°; C3-N4-C7-P8 -66°; N4-C7-P8-C9 -136° | 0.098
4: C1-S2-C3-N4 -166°; S2-C3-N4-C5 -101°; C3-N4-C5-O6 179°; C3-N4-C7-P8 78°; N4-C7-P8-C9 179° | 0.107
5: C1-S2-C3-N4 -67°; S2-C3-N4-C5 111°; C3-N4-C5-O6 -5°; C3-N4-C7-P8 135°; N4-C7-P8-C9 -81° | 0.115